**Conformers (computed, isolated molecules, atoms numbered as in the SMILES, hydrogens last, ±0.4 kJ/mol)**

CO[C@H]1C[C@@H]1C(F)F

conformer	shape	energy above the lowest (kJ/mol)
1	C1-O2-C3-C4 -153°; C4-C5-C6-F7 -153°	0.0
2	C1-O2-C3-C4 83°; C4-C5-C6-F7 -35°	0.7
3	C1-O2-C3-C4 83°; C4-C5-C6-F7 86°	3.9

N/C=C/CO

conformer	shape	energy above the lowest (kJ/mol)
1	H6-N1-C2-C3 -150°; C2-C3-C4-O5 113°; C3-C4-O5-H12 -48°	0.0
2	H6-N1-C2-C3 -149°; C2-C3-C4-O5 -117°; C3-C4-O5-H12 -168°	5.8
3	H6-N1-C2-C3 -19°; C2-C3-C4-O5 -109°; C3-C4-O5-H12 -57°	6.4
4	H6-N1-C2-C3 20°; C2-C3-C4-O5 -10°; C3-C4-O5-H12 -62°	7.0

COCNC(=O)[C@H](CS(C)(=O)=O)C(=O)O

conformer	shape	energy above the lowest (kJ/mol)
1	C1-O2-C3-N4 72°; O2-C3-N4-C5 -102°; C3-N4-C5-O6 -2°; N4-C5-C7-C8 -62°; C5-C7-C8-S9 103°; hydrogen bond N4-H···O11 1.96 Å; hydrogen bond O15-H···O6 1.63 Å	0.0
2	C1-O2-C3-N4 177°; O2-C3-N4-C5 -94°; C3-N4-C5-O6 -2°; N4-C5-C7-C8 157°; C5-C7-C8-S9 -69°; hydrogen bond N4-H···O14 1.91 Å	13.7
3	C1-O2-C3-N4 -176°; O2-C3-N4-C5 89°; C3-N4-C5-O6 10°; N4-C5-C7-C8 -164°; C5-C7-C8-S9 73°	18.7
4	C1-O2-C3-N4 -68°; O2-C3-N4-C5 -74°; C3-N4-C5-O6 -178°; N4-C5-C7-C8 -115°; C5-C7-C8-S9 71°; hydrogen bond O15-H···O6 1.72 Å	21.2

CCc1cc(C(C)C)nc(CO)n1

conformer	shape	energy above the lowest (kJ/mol)
1	C1-C2-C3-C4 -109°; C4-C5-C6-C7 -120°; N9-C10-C11-O12 178°; C10-C11-O12-H29 3°; hydrogen bond O12-H···N13 2.01 Å	0.0
2	C1-C2-C3-C4 -107°; C4-C5-C6-C7 -118°; N9-C10-C11-O12 2°; C10-C11-O12-H29 -2°; hydrogen bond O12-H···N9 2.00 Å	0.2
3	C1-C2-C3-C4 -107°; C4-C5-C6-C7 -57°; N9-C10-C11-O12 1°; C10-C11-O12-H29 -1°; hydrogen bond O12-H···N9 2.00 Å	3.7
4	C1-C2-C3-C4 -175°; C4-C5-C6-C7 59°; N9-C10-C11-O12 179°; C10-C11-O12-H29 1°; hydrogen bond O12-H···N13 2.00 Å	7.3

CC(=O)NCC(=O)/C=C/CCc1ccccc1

conformer	shape	energy above the lowest (kJ/mol)
1	C1-C2-N4-C5 178°; C2-N4-C5-C6 -178°; N4-C5-C6-O7 0°; C5-C6-C8-C9 -2°; C8-C9-C10-C11 -117°	0.0
2	C1-C2-N4-C5 177°; C2-N4-C5-C6 -175°; N4-C5-C6-O7 0°; C5-C6-C8-C9 -177°; C8-C9-C10-C11 -108°	0.1
3	C1-C2-N4-C5 -176°; C2-N4-C5-C6 172°; N4-C5-C6-O7 1°; C5-C6-C8-C9 -176°; C8-C9-C10-C11 -108°	0.1
4	C1-C2-N4-C5 180°; C2-N4-C5-C6 -180°; N4-C5-C6-O7 0°; C5-C6-C8-C9 0°; C8-C9-C10-C11 117°	1.6
5	C1-C2-N4-C5 180°; C2-N4-C5-C6 -179°; N4-C5-C6-O7 0°; C5-C6-C8-C9 0°; C8-C9-C10-C11 0°	7.6

CC(=O)NCC(=O)/C=C\CCc1ccccc1

conformer	shape	energy above the lowest (kJ/mol)
1	C1-C2-N4-C5 -179°; C2-N4-C5-C6 170°; N4-C5-C6-O7 2°; C5-C6-C8-C9 3°; C8-C9-C10-C11 104°	0.0
2	C1-C2-N4-C5 178°; C2-N4-C5-C6 -178°; N4-C5-C6-O7 0°; C5-C6-C8-C9 -167°; C8-C9-C10-C11 -89°	0.4
3	C1-C2-N4-C5 165°; C2-N4-C5-C6 -84°; N4-C5-C6-O7 -2°; C5-C6-C8-C9 137°; C8-C9-C10-C11 -97°	1.0
4	C1-C2-N4-C5 -175°; C2-N4-C5-C6 169°; N4-C5-C6-O7 0°; C5-C6-C8-C9 -170°; C8-C9-C10-C11 153°	3.1
5	C1-C2-N4-C5 165°; C2-N4-C5-C6 -84°; N4-C5-C6-O7 -5°; C5-C6-C8-C9 -165°; C8-C9-C10-C11 -87°	6.5